# Computed deprotonation enthalpies (isolated molecules, 298.15 K, machine-learned potential, ±0.5 kcal/mol)

## C=CCNS(=O)(=O)c1cccc(O)c1

{"ion_formed": "C=CCNS(=O)(=O)c1cccc([O-])c1", "atom": "O", "deprotonation_enthalpy_kcal_per_mol": 334.5}
{"ion_formed": "C=CC[N-]S(=O)(=O)c1cccc(O)c1", "atom": "N", "deprotonation_enthalpy_kcal_per_mol": 339.7}

## CC(=O)CC=Cc1cccc([SiH3])c1

{"ion_formed": "CC(=O)[CH-]C=Cc1cccc([SiH3])c1", "atom": "C", "deprotonation_enthalpy_kcal_per_mol": 341.3}
{"ion_formed": "[CH2-]C(=O)CC=Cc1cccc([SiH3])c1", "atom": "C", "deprotonation_enthalpy_kcal_per_mol": 359.5}

## NNC1CCNCN1

{"ion_formed": "NNC1CCNC[N-]1", "atom": "N", "deprotonation_enthalpy_kcal_per_mol": 378.7}
{"ion_formed": "NNC1CC[N-]CN1", "atom": "N", "deprotonation_enthalpy_kcal_per_mol": 380.7}
{"ion_formed": "N[N-]C1CCNCN1", "atom": "N", "deprotonation_enthalpy_kcal_per_mol": 385.1}
{"ion_formed": "[NH-]NC1CCNCN1", "atom": "N", "deprotonation_enthalpy_kcal_per_mol": 390.4}

## CC(C)(C)c1cc(-c2ccccc2)ccc1S

{"ion_formed": "CC(C)(C)c1cc(-c2ccccc2)ccc1[S-]", "atom": "S", "deprotonation_enthalpy_kcal_per_mol": 334.0}

## CC(=O)COC(=O)C(N)Br

{"ion_formed": "CC(=O)[CH-]OC(=O)C(N)Br", "atom": "C", "deprotonation_enthalpy_kcal_per_mol": 354.2}
{"ion_formed": "[CH2-]C(=O)COC(=O)C(N)Br", "atom": "C", "deprotonation_enthalpy_kcal_per_mol": 355.5}
{"ion_formed": "CC(=O)COC(=O)[C-](N)Br", "atom": "C", "deprotonation_enthalpy_kcal_per_mol": 357.7}

## COC(O)CC1CO1

{"ion_formed": "COC([O-])CC1CO1", "atom": "O", "deprotonation_enthalpy_kcal_per_mol": 361.3}